**Heats of reaction (calculated, gas phase, 298.15 K, ±0.7 kcal/mol)**

{"reaction": "COP(=O)(OC)C(C)C[N+](=O)[O-] + water (O) → methanol (CO) + COP(=O)(O)C(C)C[N+](=O)[O-]", "type": "hydrolysis of the phosphate", "delta_h_kcal_per_mol": 3.1, "gibbs_energy_of_reaction_kcal_per_mol": 3.0, "log10_k": -2.2}
{"reaction": "COP(=O)(OC)C(C)C[N+](=O)[O-] + chlorine (ClCl) → COP(=O)(OC)C(C)(Cl)C[N+](=O)[O-] + hydrogen chloride (Cl)", "type": "chlorination of a saturated carbon", "delta_h_kcal_per_mol": -25.0, "gibbs_energy_of_reaction_kcal_per_mol": -23.3, "log10_k": 17.1}
{"reaction": "CC(C)C1COC(C(=O)O)C1 + chlorine (ClCl) → CC(C)C1(Cl)COC(C(=O)O)C1 + hydrogen chloride (Cl)", "type": "chlorination of a saturated carbon", "delta_h_kcal_per_mol": -31.3, "gibbs_energy_of_reaction_kcal_per_mol": -30.0, "log10_k": 22.0}
{"reaction": "CC(C)C1COC(C(=O)O)C1 + chlorine (ClCl) → CC(C)C1COC(Cl)(C(=O)O)C1 + hydrogen chloride (Cl)", "type": "chlorination of a saturated carbon", "delta_h_kcal_per_mol": -30.0, "gibbs_energy_of_reaction_kcal_per_mol": -29.6, "log10_k": 21.7}
{"reaction": "CC(=O)c1csc(C(C)(C)C)n1 + methanol (CO) → COC(C)(O)c1csc(C(C)(C)C)n1", "type": "addition of methanol to the carbonyl group", "delta_h_kcal_per_mol": -6.9, "gibbs_energy_of_reaction_kcal_per_mol": 6.8, "log10_k": -5.0}
{"reaction": "CC(=O)c1csc(C(C)(C)C)n1 + hydrogen cyanide (C#N) → CC(C)(C)c1nc(C(C)(O)C#N)cs1", "type": "addition of hydrogen cyanide to the carbonyl group", "delta_h_kcal_per_mol": -8.6, "gibbs_energy_of_reaction_kcal_per_mol": 3.2, "log10_k": -2.4}
{"reaction": "CC(C)CC#CCCl + water (O) → CC(C)CC#CCO + hydrogen chloride (Cl)", "type": "exchange of chlorine for hydroxyl", "delta_h_kcal_per_mol": 5.1, "gibbs_energy_of_reaction_kcal_per_mol": 5.3, "log10_k": -3.9}
{"reaction": "CC(C)CC#CCCl + chlorine (ClCl) → CC(CCl)CC#CCCl + hydrogen chloride (Cl)", "type": "chlorination of a saturated carbon", "delta_h_kcal_per_mol": -29.3, "gibbs_energy_of_reaction_kcal_per_mol": -28.4, "log10_k": 20.8}
{"reaction": "CC(=O)COCc1ccncc1 + methylamine (CN) → CN=C(C)COCc1ccncc1 + water (O)", "type": "imine formation with methylamine", "delta_h_kcal_per_mol": -2.2, "gibbs_energy_of_reaction_kcal_per_mol": 0.2, "log10_k": -0.1}
{"reaction": "CC(=O)COCc1ccncc1 + hydrogen ([H][H]) → CC(O)COCc1ccncc1", "type": "hydrogenation of the C=O bond", "delta_h_kcal_per_mol": -17.4, "gibbs_energy_of_reaction_kcal_per_mol": -7.7, "log10_k": 5.6}
{"reaction": "CC(C)CNC(=O)c1cccc(C(=O)O)c1 + chlorine (ClCl) → CC(C)CNC(=O)c1cc(C(=O)O)ccc1Cl + hydrogen chloride (Cl)", "type": "chlorination of the aromatic ring", "delta_h_kcal_per_mol": -26.2, "gibbs_energy_of_reaction_kcal_per_mol": -25.5, "log10_k": 18.7}
{"reaction": "CC(C)CNC(=O)c1cccc(C(=O)O)c1 + chlorine (ClCl) → CC(C)CNC(=O)c1cccc(C(=O)O)c1Cl + hydrogen chloride (Cl)", "type": "chlorination of the aromatic ring", "delta_h_kcal_per_mol": -20.4, "gibbs_energy_of_reaction_kcal_per_mol": -19.7, "log10_k": 14.4}
{"reaction": "O=C(O)C1CN([N+](=O)[O-])CCO1 + methane (C) → CC1CN([N+](=O)[O-])CCO1 + formic acid (O=CO)", "type": "exchange of groups with methane", "delta_h_kcal_per_mol": 3.1, "gibbs_energy_of_reaction_kcal_per_mol": 1.1, "log10_k": -0.8}
{"reaction": "O=C(O)C1CN([N+](=O)[O-])CCO1 + methanol (CO) → COC(=O)C1CN([N+](=O)[O-])CCO1 + water (O)", "type": "esterification with methanol", "delta_h_kcal_per_mol": -5.0, "gibbs_energy_of_reaction_kcal_per_mol": -3.7, "log10_k": 2.7}